Bond dissociation enthalpies, computed (gas phase, 298.15 K, ±0.6 kcal/mol)

**NCNC(=O)c1cccc(O)c1**

| bond | radicals formed | bond dissociation enthalpy (kcal/mol) |
| --- | --- | --- |
| C-H | NCNC(=O)c1cc[c]c(O)c1 + [H] (hydrogen atom) | 115.1 |
| C-H | NCNC(=O)c1[c]c(O)ccc1 + [H] (hydrogen atom) | 113.6 |
| C-H | NCNC(=O)c1c[c]cc(O)c1 + [H] (hydrogen atom) | 112.9 |
| C-O | NCNC(=O)c1c[c]ccc1 + [OH] (hydroxyl radical) | 112.1 |
| C-H | NCNC(=O)c1[c]ccc(O)c1 + [H] (hydrogen atom) | 111.8 |
| N-H | NC[N]C(=O)c1cccc(O)c1 + [H] (hydrogen atom) | 106.9 |
| N-H | [NH]CNC(=O)c1cccc(O)c1 + [H] (hydrogen atom) | 101.9 |
| C-C | NCN[C]=O + Oc1c[c]ccc1 | 101.7 |
| C-N | [NH]CN + O=[C]c1cccc(O)c1 | 96.9 |
| C-H | N[CH]NC(=O)c1cccc(O)c1 + [H] (hydrogen atom) | 93.0 |
| C-N | [CH2]N + [NH]C(=O)c1cccc(O)c1 | 91.3 |
| O-H | NCNC(=O)c1cccc([O])c1 + [H] (hydrogen atom) | 88.7 |
| C-N | [NH2] (amino radical) + [CH2]NC(=O)c1cccc(O)c1 | 82.6 |

**NCc1cccc(C(=O)NCBr)c1**

| bond | radicals formed | bond dissociation enthalpy (kcal/mol) |
| --- | --- | --- |
| C-H | NCc1c[c]cc(C(=O)NCBr)c1 + [H] (hydrogen atom) | 112.9 |
| C-H | NCc1[c]ccc(C(=O)NCBr)c1 + [H] (hydrogen atom) | 112.9 |
| C-H | NCc1[c]c(C(=O)NCBr)ccc1 + [H] (hydrogen atom) | 111.3 |
| C-H | NCc1cc[c]c(C(=O)NCBr)c1 + [H] (hydrogen atom) | 111.1 |
| N-H | NCc1cccc(C(=O)[N]CBr)c1 + [H] (hydrogen atom) | 107.3 |
| C-C | NCc1c[c]ccc1 + O=[C]NCBr | 103.2 |
| N-H | [NH]Cc1cccc(C(=O)NCBr)c1 + [H] (hydrogen atom) | 100.0 |
| C-C | [CH2]N + O=C(NCBr)c1c[c]ccc1 | 96.3 |
| C-N | NCc1cccc([C]=O)c1 + [NH]CBr | 96.2 |
| C-H | NCc1cccc(C(=O)N[CH]Br)c1 + [H] (hydrogen atom) | 95.8 |
| C-N | [NH]C(=O)c1cccc(CN)c1 + [CH2]Br | 94.7 |
| C-H | N[CH]c1cccc(C(=O)NCBr)c1 + [H] (hydrogen atom) | 80.3 |
| C-N | [NH2] (amino radical) + [CH2]c1cccc(C(=O)NCBr)c1 | 73.8 |
| C-Br | [CH2]NC(=O)c1cccc(CN)c1 + [Br] (bromine atom) | 64.0 |

**NCc1cccc(C(=O)NCC2CC2)c1**

| bond | radicals formed | bond dissociation enthalpy (kcal/mol) |
| --- | --- | --- |
| C-H | NCc1[c]ccc(C(=O)NCC2CC2)c1 + [H] (hydrogen atom) | 112.5 |
| C-H | NCc1c[c]cc(C(=O)NCC2CC2)c1 + [H] (hydrogen atom) | 112.4 |
| C-H | NCc1cc[c]c(C(=O)NCC2CC2)c1 + [H] (hydrogen atom) | 110.9 |
| C-H | NCc1[c]c(C(=O)NCC2CC2)ccc1 + [H] (hydrogen atom) | 110.8 |
| C-H | NCc1cccc(C(=O)NCC2[CH]C2)c1 + [H] (hydrogen atom) | 108.6 |
| C-H | NCc1cccc(C(=O)NC[C]2CC2)c1 + [H] (hydrogen atom) | 106.8 |
| N-H | NCc1cccc(C(=O)[N]CC2CC2)c1 + [H] (hydrogen atom) | 106.6 |
| C-C | NCc1c[c]ccc1 + O=[C]NCC1CC1 | 101.1 |
| N-H | [NH]Cc1cccc(C(=O)NCC2CC2)c1 + [H] (hydrogen atom) | 99.7 |
| C-N | NCc1cccc([C]=O)c1 + [NH]CC1CC1 | 96.1 |
| C-C | [CH2]N + O=C(NCC1CC1)c1c[c]ccc1 | 95.6 |
| C-N | [NH]C(=O)c1cccc(CN)c1 + [CH2]C1CC1 | 91.9 |
| C-H | NCc1cccc(C(=O)N[CH]C2CC2)c1 + [H] (hydrogen atom) | 91.8 |
| C-C | [CH2]NC(=O)c1cccc(CN)c1 + [CH]1CC1 | 91.7 |
| C-H | N[CH]c1cccc(C(=O)NCC2CC2)c1 + [H] (hydrogen atom) | 80.1 |
| C-N | [NH2] (amino radical) + [CH2]c1cccc(C(=O)NCC2CC2)c1 | 73.5 |

**NCc1cccc(C(=O)NCCO)c1**

| bond | radicals formed | bond dissociation enthalpy (kcal/mol) |
| --- | --- | --- |
| C-H | NCc1c[c]cc(C(=O)NCCO)c1 + [H] (hydrogen atom) | 112.8 |
| C-H | NCc1[c]ccc(C(=O)NCCO)c1 + [H] (hydrogen atom) | 112.7 |
| C-H | NCc1cc[c]c(C(=O)NCCO)c1 + [H] (hydrogen atom) | 111.7 |
| C-H | NCc1[c]c(C(=O)NCCO)ccc1 + [H] (hydrogen atom) | 111.0 |
| N-H | NCc1cccc(C(=O)[N]CCO)c1 + [H] (hydrogen atom) | 106.1 |
| O-H | NCc1cccc(C(=O)NCC[O])c1 + [H] (hydrogen atom) | 105.8 |
| C-C | NCc1c[c]ccc1 + O=[C]NCCO | 102.6 |
| N-H | [NH]Cc1cccc(C(=O)NCCO)c1 + [H] (hydrogen atom) | 99.8 |
| C-O | [CH2]CNC(=O)c1cccc(CN)c1 + [OH] (hydroxyl radical) | 97.0 |
| C-N | [NH]C(=O)c1cccc(CN)c1 + [CH2]CO | 97.0 |
| C-N | NCc1cccc([C]=O)c1 + [NH]CCO | 96.7 |
| C-C | [CH2]N + O=C(NCCO)c1c[c]ccc1 | 96.2 |
| C-H | NCc1cccc(C(=O)N[CH]CO)c1 + [H] (hydrogen atom) | 93.3 |
| C-H | NCc1cccc(C(=O)NC[CH]O)c1 + [H] (hydrogen atom) | 92.5 |
| C-C | [CH2]NC(=O)c1cccc(CN)c1 + [CH2]O | 81.8 |
| C-H | N[CH]c1cccc(C(=O)NCCO)c1 + [H] (hydrogen atom) | 80.3 |
| C-N | [NH2] (amino radical) + [CH2]c1cccc(C(=O)NCCO)c1 | 73.9 |

**NCc1cccc(C(=O)NCO)c1**

| bond | radicals formed | bond dissociation enthalpy (kcal/mol) |
| --- | --- | --- |
| C-H | NCc1c[c]cc(C(=O)NCO)c1 + [H] (hydrogen atom) | 112.7 |
| C-H | NCc1[c]ccc(C(=O)NCO)c1 + [H] (hydrogen atom) | 112.6 |
| C-H | NCc1cc[c]c(C(=O)NCO)c1 + [H] (hydrogen atom) | 111.5 |
| C-H | NCc1[c]c(C(=O)NCO)ccc1 + [H] (hydrogen atom) | 111.4 |
| O-H | NCc1cccc(C(=O)NC[O])c1 + [H] (hydrogen atom) | 107.9 |
| N-H | NCc1cccc(C(=O)[N]CO)c1 + [H] (hydrogen atom) | 107.5 |
| C-C | NCc1c[c]ccc1 + O=[C]NCO | 103.2 |
| N-H | [NH]Cc1cccc(C(=O)NCO)c1 + [H] (hydrogen atom) | 100.1 |
| C-N | NCc1cccc([C]=O)c1 + [NH]CO | 97.6 |
| C-N | [NH]C(=O)c1cccc(CN)c1 + [CH2]O | 97.0 |
| C-C | [CH2]N + O=C(NCO)c1c[c]ccc1 | 95.9 |
| C-O | [CH2]NC(=O)c1cccc(CN)c1 + [OH] (hydroxyl radical) | 92.6 |
| C-H | NCc1cccc(C(=O)N[CH]O)c1 + [H] (hydrogen atom) | 92.2 |
| C-H | N[CH]c1cccc(C(=O)NCO)c1 + [H] (hydrogen atom) | 80.5 |
| C-N | [NH2] (amino radical) + [CH2]c1cccc(C(=O)NCO)c1 | 73.8 |

**Nc1cccc(C(=O)NCC2CC2)c1**

| bond | radicals formed | bond dissociation enthalpy (kcal/mol) |
| --- | --- | --- |
| C-H | Nc1[c]ccc(C(=O)NCC2CC2)c1 + [H] (hydrogen atom) | 113.4 |
| C-H | Nc1c[c]cc(C(=O)NCC2CC2)c1 + [H] (hydrogen atom) | 112.6 |
| C-H | Nc1[c]c(C(=O)NCC2CC2)ccc1 + [H] (hydrogen atom) | 112.0 |
| C-H | Nc1cc[c]c(C(=O)NCC2CC2)c1 + [H] (hydrogen atom) | 111.7 |
| C-H | Nc1cccc(C(=O)NCC2[CH]C2)c1 + [H] (hydrogen atom) | 108.8 |
| C-H | Nc1cccc(C(=O)NC[C]2CC2)c1 + [H] (hydrogen atom) | 106.6 |
| N-H | Nc1cccc(C(=O)[N]CC2CC2)c1 + [H] (hydrogen atom) | 106.0 |
| C-N | [NH2] (amino radical) + O=C(NCC1CC1)c1c[c]ccc1 | 104.8 |
| C-C | Nc1c[c]ccc1 + O=[C]NCC1CC1 | 101.2 |
| C-N | Nc1cccc([C]=O)c1 + [NH]CC1CC1 | 96.3 |
| C-H | Nc1cccc(C(=O)N[CH]C2CC2)c1 + [H] (hydrogen atom) | 92.7 |
| C-N | [NH]C(=O)c1cccc(N)c1 + [CH2]C1CC1 | 92.1 |
| C-C | [CH2]NC(=O)c1cccc(N)c1 + [CH]1CC1 | 92.0 |
| N-H | [NH]c1cccc(C(=O)NCC2CC2)c1 + [H] (hydrogen atom) | 91.4 |

**Nc1cccc(C(=O)NCCO)c1**

| bond | radicals formed | bond dissociation enthalpy (kcal/mol) |
| --- | --- | --- |
| C-H | Nc1[c]ccc(C(=O)NCCO)c1 + [H] (hydrogen atom) | 113.4 |
| C-H | Nc1c[c]cc(C(=O)NCCO)c1 + [H] (hydrogen atom) | 112.7 |
| C-H | Nc1[c]c(C(=O)NCCO)ccc1 + [H] (hydrogen atom) | 112.1 |
| C-H | Nc1cc[c]c(C(=O)NCCO)c1 + [H] (hydrogen atom) | 111.7 |
| O-H | Nc1cccc(C(=O)NCC[O])c1 + [H] (hydrogen atom) | 106.2 |
| N-H | Nc1cccc(C(=O)[N]CCO)c1 + [H] (hydrogen atom) | 105.8 |
| C-N | [NH2] (amino radical) + O=C(NCCO)c1c[c]ccc1 | 105.1 |
| C-C | Nc1c[c]ccc1 + O=[C]NCCO | 102.5 |
| C-N | [NH]C(=O)c1cccc(N)c1 + [CH2]CO | 96.9 |
| C-O | [CH2]CNC(=O)c1cccc(N)c1 + [OH] (hydroxyl radical) | 96.8 |
| C-N | Nc1cccc([C]=O)c1 + [NH]CCO | 96.6 |
| C-H | Nc1cccc(C(=O)N[CH]CO)c1 + [H] (hydrogen atom) | 93.1 |
| C-H | Nc1cccc(C(=O)NC[CH]O)c1 + [H] (hydrogen atom) | 92.8 |
| N-H | [NH]c1cccc(C(=O)NCCO)c1 + [H] (hydrogen atom) | 91.7 |
| C-C | [CH2]NC(=O)c1cccc(N)c1 + [CH2]O | 81.9 |

**Nc1cccc(C(=O)NCF)c1**

| bond | radicals formed | bond dissociation enthalpy (kcal/mol) |
| --- | --- | --- |
| C-H | Nc1[c]ccc(C(=O)NCF)c1 + [H] (hydrogen atom) | 113.5 |
| C-H | Nc1c[c]cc(C(=O)NCF)c1 + [H] (hydrogen atom) | 112.8 |
| C-H | Nc1[c]c(C(=O)NCF)ccc1 + [H] (hydrogen atom) | 112.1 |
| C-H | Nc1cc[c]c(C(=O)NCF)c1 + [H] (hydrogen atom) | 111.8 |
| C-F | [CH2]NC(=O)c1cccc(N)c1 + [F] (fluorine atom) | 108.6 |
| N-H | Nc1cccc(C(=O)[N]CF)c1 + [H] (hydrogen atom) | 108.1 |
| C-N | [NH2] (amino radical) + O=C(NCF)c1c[c]ccc1 | 105.2 |
| C-C | Nc1c[c]ccc1 + O=[C]NCF | 102.1 |
| C-N | [NH]C(=O)c1cccc(N)c1 + [CH2]F | 99.4 |
| C-H | Nc1cccc(C(=O)N[CH]F)c1 + [H] (hydrogen atom) | 98.5 |
| C-N | Nc1cccc([C]=O)c1 + [NH]CF | 95.1 |
| N-H | [NH]c1cccc(C(=O)NCF)c1 + [H] (hydrogen atom) | 92.0 |